Calculated isomers (isolated molecules, 298.15 K, machine-learned potential, ±0.016 eV)

**C4H6ClNO2**

isomer,enthalpy above the lowest of these (eV)
CC(=O)NC(=O)CCl,0.000
N#CCC(O)(O)CCl,0.757
N#C[C@H](O)[C@@H](O)CCl,1.282

**C7H12ClFO2**

isomer,enthalpy above the lowest of these (eV)
O[C@H](F)C[C@H]1[C@@H](Cl)CC[C@H]1O,0.000
C[C@H](CCF)OC(=O)CCCl,0.005

**C14H15N**

isomer,enthalpy above the lowest of these (eV)
CC#C[C@H]1C=CCC[C@@H]1c1ccncc1,0.000
CC#C[C@H]1C=CCC[C@H]1c1ccncc1,0.020